## Computed conformers (isolated molecules, atoms numbered as in the SMILES, hydrogens last, ±0.1 kcal/mol)

### CC(C)(C)[C@H](C[N@]1[C@@H]([Si](C)(C)C)[C@H]1Cl)n1cccn1

conformer	shape	ΔE (kcal/mol)
1	C1-C2-C5-C6 47°; C2-C5-C6-N7 163°; C5-C6-N7-C8 159°; N7-C8-Si9-C10 19°; C2-C5-N15-C16 -108°	0.00
2	C1-C2-C5-C6 46°; C2-C5-C6-N7 164°; C5-C6-N7-C8 159°; N7-C8-Si9-C10 146°; C2-C5-N15-C16 -109°	0.03
3	C1-C2-C5-C6 -74°; C2-C5-C6-N7 167°; C5-C6-N7-C8 -86°; N7-C8-Si9-C10 141°; C2-C5-N15-C16 -109°	1.62

### CC(C)(C)[C@H](C[N@@]1[C@H](Cl)[C@H]1[Si](C)(C)C)n1cccn1

conformer	shape	ΔE (kcal/mol)
1	C1-C2-C5-C6 168°; C2-C5-C6-N7 160°; C5-C6-N7-C8 82°; C8-C10-Si11-C12 127°; C2-C5-N15-C16 -109°	0.00
2	C1-C2-C5-C6 38°; C2-C5-C6-N7 62°; C5-C6-N7-C8 89°; C8-C10-Si11-C12 127°; C2-C5-N15-C16 -104°	3.54
3	C1-C2-C5-C6 45°; C2-C5-C6-N7 171°; C5-C6-N7-C8 -172°; C8-C10-Si11-C12 -95°; C2-C5-N15-C16 -110°	4.04
4	C1-C2-C5-C6 64°; C2-C5-C6-N7 101°; C5-C6-N7-C8 83°; C8-C10-Si11-C12 5°; C2-C5-N15-C16 -99°	4.08
5	C1-C2-C5-C6 -65°; C2-C5-C6-N7 179°; C5-C6-N7-C8 -157°; C8-C10-Si11-C12 30°; C2-C5-N15-C16 81°	4.96